# Heats of reaction, calculated (isolated molecules, 298.15 K, machine-learned potential, ±0.6 kcal/mol)

| reaction | heat of reaction (kcal/mol) | ΔG (kcal/mol) | log10 K |
| --- | --- | --- | --- |
| COCC=COCC=O + hydrogen cyanide (C#N) -> COCC=COCC(O)C#N | -16.9 | -4.1 | 3.0 |
| COCC=COCC=O + chlorine (ClCl) -> COC(Cl)C=COCC=O + hydrogen chloride (Cl) | -33.7 | -32.5 | 23.8 |
| COCC=COCC=O + methane (C) -> C=COCC=O + CCOC | 2.8 | 1.3 | -1.0 |
| COCC=COCC=O + water (O) -> COCCC(O)OCC=O | -19.7 | -6.7 | 4.9 |
| COCC=COCC=O + hydrogen ([H][H]) -> COCC=COCCO | -20.5 | -11.4 | 8.4 |
| COCC=COCC=O + hydrogen ([H][H]) -> COCCCOCC=O | -26.9 | -17.6 | 12.9 |
| COCC=COCC=O + hydrogen bromide (Br) -> COCC(Br)COCC=O | -14.2 | -3.7 | 2.7 |
| COCC=COCC=O + bromine (BrBr) -> COCC(Br)C(Br)OCC=O | -27.9 | -16.4 | 12.0 |
| Cn1nnc(CN)n1 + chlorine (ClCl) -> NCc1nnn(CCl)n1 + hydrogen chloride (Cl) | -24.9 | -24.1 | 17.7 |
| Cn1nnc(CN)n1 + chlorine (ClCl) -> Cn1nnc(C(N)Cl)n1 + hydrogen chloride (Cl) | -32.8 | -32.0 | 23.4 |
| Cn1nnc(CN)n1 + methane (C) -> methylamine (CN) + Cc1nnn(C)n1 | 3.0 | 0.7 | -0.5 |
| C=CCC(=O)N(C)CF + methane (C) -> 1-butene (C=CCC) + CN(C=O)CF | 5.9 | 3.7 | -2.7 |
| C=CCC(=O)N(C)CF + water (O) -> C=CCC(=O)O + CNCF | 2.0 | 0.7 | -0.5 |
| C=CCC(=O)N(C)CF + water (O) -> CC(O)CC(=O)N(C)CF | -16.5 | -4.7 | 3.4 |
| C=CCC(=O)N(C)CF + methane (C) -> ethylene (C=C) + CCC(=O)N(C)CF | 3.8 | 3.0 | -2.2 |
| C=CCC(=O)N(C)CF + 1,3-butadiene (C=CC=C) -> CN(CF)C(=O)CC1CC=CCC1 | -40.9 | -25.6 | 18.8 |
| C=CCC(=O)N(C)CF + bromine (BrBr) -> CN(CF)C(=O)CC(Br)CBr | -30.0 | -17.8 | 13.1 |
| C=CCC(=O)N(C)CF + chlorine (ClCl) -> C=CCC(=O)N(C)C(F)Cl + hydrogen chloride (Cl) | -29.2 | -28.1 | 20.6 |
| C=CCC(=O)N(C)CF + hydrogen chloride (Cl) -> CC(Cl)CC(=O)N(C)CF | -18.5 | -7.6 | 5.6 |
| C1NCC2CNSC2N1 + chlorine (ClCl) -> ClC1NCC2CNSC2N1 + hydrogen chloride (Cl) | -35.8 | -35.9 | 26.3 |
| C1NCC2CNSC2N1 + chlorine (ClCl) -> ClC1NSC2NCNCC12 + hydrogen chloride (Cl) | -29.2 | -28.6 | 21.0 |